Proton affinities of CC#CC=CN, computed (isolated molecules, 298.15 K, ±0.018 eV):

| ion formed | atom | proton affinity (eV) |
| --- | --- | --- |
| CC#CC=C[NH3+] | N | 9.101 |